Vibrations of C=C[C@H](CCl)OC(=O)CCC(=O)O, C8H11ClO4 (calculated, isolated molecules, harmonic):

Vibrational wavenumbers, cm⁻¹: 27, 41, 52, 61, 87, 95, 122, 159, 197, 249, 278, 298, 342, 374, 431, 509, 516, 555, 609, 636, 646, 672, 706, 789, 830, 849, 911, 964, 970, 978, 1009, 1012, 1019, 1082, 1092, 1155, 1167, 1206, 1228, 1250, 1264, 1277, 1323, 1327, 1355, 1386, 1417, 1438, 1460, 1460, 1468, 1477, 1697, 1802, 1812, 3069, 3076, 3077, 3097, 3122, 3138, 3153, 3162, 3166, 3253, 3773
Zero-point energy: 5.097 eV
Entropy at 298.15 K (vibrations below 60 cm^-1 counted as 60): 503.0 J/(mol K)
Rotational constants (GHz): 1.340, 0.352, 0.300